# Computed reaction thermochemistry (isolated molecules, 298.15 K, ±4 kJ/mol)

reaction: reaction enthalpy (kJ/mol)
O=S(=O)(c1cc[nH]n1)c1nnco1 + ClCl (chlorine) ⇌ O=S(=O)(c1cc[nH]n1)c1nnc(Cl)o1 + Cl (hydrogen chloride): -100
O=S(=O)(c1ccc2nonc2c1)C1CCCc2ccccc21 + ClCl (chlorine) ⇌ O=S(=O)(c1cc2nonc2cc1Cl)C1CCCc2ccccc21 + Cl (hydrogen chloride): -97
O=S(=O)(c1ccccc1)C1CCCC2CCC21 + ClCl (chlorine) ⇌ O=S(=O)(c1ccc(Cl)cc1)C1CCCC2CCC21 + Cl (hydrogen chloride): -121
O=S(=O)(c1ccccc1)C1CCCCCCO1 + ClCl (chlorine) ⇌ O=S(=O)(c1ccccc1)C1CCCCCC(Cl)O1 + Cl (hydrogen chloride): -131
O=S(=O)(c1ccccc1)N(CO)c1ncncn1 + ClCl (chlorine) ⇌ O=S(=O)(c1ccccc1)N(c1ncncn1)C(O)Cl + Cl (hydrogen chloride): -124
O=S(=O)(c1ccccc1)c1ccc2ccccc2c1 + O[N+](=O)[O-] (nitric acid) ⇌ O=[N+]([O-])c1cccc2cc(S(=O)(=O)c3ccccc3)ccc12 + O (water): -108
O=S(=O)(c1ccccc1)c1cnncn1 + ClCl (chlorine) ⇌ O=S(=O)(c1cccc(Cl)c1)c1cnncn1 + Cl (hydrogen chloride): -117
O=S(=O)(c1ccccc1Cl)C1CCC1OC(CO)c1ccc[nH]1 + O[N+](=O)[O-] (nitric acid) ⇌ O=[N+]([O-])c1cc[nH]c1C(CO)OC1CCC1S(=O)(=O)c1ccccc1Cl + O (water): -131
O=S(=O)(c1ccccc1Cl)N(B(O)O)c1nnc(C#CBr)[nH]1 + C (methane) ⇌ C#CBr (bromoacetylene) + Cc1nnc(N(B(O)O)S(=O)(=O)c2ccccc2Cl)[nH]1: 12
O=S(=O)(c1ccccn1)C1CC1 + ClCl (chlorine) ⇌ O=S(=O)(c1ccccn1)C1(Cl)CC1 + Cl (hydrogen chloride): -107
O=S(=O)(c1cccnc1)c1ccc[nH]1 + O[N+](=O)[O-] (nitric acid) ⇌ O=[N+]([O-])c1ccc(S(=O)(=O)c2ccc[nH]2)cn1 + O (water): -111